# Enthalpies of isomers (computed, gas phase, 298.15 K, ±0.9 kJ/mol)

## C6H8F2O

isomer	enthalpy above the lowest of these (kJ/mol)
C=C/C=C\OCC(F)F	4.7
C=C/C=C/OCC(F)F	0.0

## C10H10OS2

isomer	enthalpy above the lowest of these (kJ/mol)
C=C/C=C(\C(=O)SC)c1cccs1	7.2
C=C/C=C(/C(=O)SC)c1cccs1	0.0